Calculated bond dissociation enthalpies (isolated molecules, 298.15 K, machine-learned potential, ±0.03 eV)

C=Cc1ccc2nc(B(O)O)cnc2c1

| bond | radicals formed | bond dissociation enthalpy (eV) |
| --- | --- | --- |
| C-C | [CH]=C (vinyl radical) + OB(O)c1cnc2c[c]ccc2n1 | 5.057 |
| C-B | C=Cc1ccc2n[c]cnc2c1 + O[B]O | 4.632 |
| B-O | C=Cc1ccc2nc([B]O)cnc2c1 + [OH] (hydroxyl radical) | 6.353 |
| C-H | [CH]=Cc1ccc2nc(B(O)O)cnc2c1 + [H] (hydrogen atom) | 4.857 |
| C-H | C=[C]c1ccc2nc(B(O)O)cnc2c1 + [H] (hydrogen atom) | 4.422 |
| C-H | C=Cc1[c]cc2nc(B(O)O)cnc2c1 + [H] (hydrogen atom) | 4.863 |
| C-H | C=Cc1c[c]c2nc(B(O)O)cnc2c1 + [H] (hydrogen atom) | 4.968 |
| O-H | C=Cc1ccc2nc(B([O])O)cnc2c1 + [H] (hydrogen atom) | 4.894 |
| C-H | C=Cc1ccc2nc(B(O)O)[c]nc2c1 + [H] (hydrogen atom) | 4.624 |
| C-H | C=Cc1[c]c2ncc(B(O)O)nc2cc1 + [H] (hydrogen atom) | 4.982 |

C=Cc1cccc(C(C)C)c1OC

| bond | radicals formed | bond dissociation enthalpy (eV) |
| --- | --- | --- |
| C-C | [CH]=C (vinyl radical) + COc1[c]cccc1C(C)C | 4.896 |
| C-C | C=Cc1ccc[c]c1OC + C[CH]C (isopropyl radical) | 4.263 |
| C-C | C=Cc1cccc([CH]C)c1OC + [CH3] (methyl radical) | 3.300 |
| C-O | C=Cc1[c]c(C(C)C)ccc1 + C[O] (methoxy radical) | 4.275 |
| C-O | C=Cc1cccc(C(C)C)c1[O] + [CH3] (methyl radical) | 2.526 |
| C-H | [CH]=Cc1cccc(C(C)C)c1OC + [H] (hydrogen atom) | 4.819 |
| C-H | C=[C]c1cccc(C(C)C)c1OC + [H] (hydrogen atom) | 4.482 |
| C-H | C=Cc1[c]ccc(C(C)C)c1OC + [H] (hydrogen atom) | 4.874 |
| C-H | C=Cc1c[c]cc(C(C)C)c1OC + [H] (hydrogen atom) | 4.890 |
| C-H | C=Cc1cc[c]c(C(C)C)c1OC + [H] (hydrogen atom) | 4.845 |
| C-H | C=Cc1cccc([C](C)C)c1OC + [H] (hydrogen atom) | 3.862 |
| C-H | [CH2]C(C)c1cccc(C=C)c1OC + [H] (hydrogen atom) | 4.396 |
| C-H | [CH2]Oc1c(C=C)cccc1C(C)C + [H] (hydrogen atom) | 4.209 |

C=Cc1cccc(C)c1SC

| bond | radicals formed | bond dissociation enthalpy (eV) |
| --- | --- | --- |
| C-C | [CH]=C (vinyl radical) + CSc1[c]cccc1C | 5.025 |
| C-C | C=Cc1ccc[c]c1SC + [CH3] (methyl radical) | 4.410 |
| C-S | C=Cc1[c]c(C)ccc1 + C[S] | 3.664 |
| C-S | C=Cc1cccc(C)c1[S] + [CH3] (methyl radical) | 2.863 |
| C-H | [CH]=Cc1cccc(C)c1SC + [H] (hydrogen atom) | 4.810 |
| C-H | C=[C]c1cccc(C)c1SC + [H] (hydrogen atom) | 4.446 |
| C-H | C=Cc1[c]ccc(C)c1SC + [H] (hydrogen atom) | 4.870 |
| C-H | C=Cc1c[c]cc(C)c1SC + [H] (hydrogen atom) | 4.883 |
| C-H | C=Cc1cc[c]c(C)c1SC + [H] (hydrogen atom) | 4.874 |
| C-H | [CH2]c1cccc(C=C)c1SC + [H] (hydrogen atom) | 3.892 |
| C-H | [CH2]Sc1c(C)cccc1C=C + [H] (hydrogen atom) | 4.096 |

C=Cc1cccc(NC(=O)c2cn[nH]n2)c1

| bond | radicals formed | bond dissociation enthalpy (eV) |
| --- | --- | --- |
| C-C | [CH]=C (vinyl radical) + O=C(Nc1c[c]ccc1)c1cn[nH]n1 | 5.036 |
| C-N | C=Cc1c[c]ccc1 + [NH]C(=O)c1cn[nH]n1 | 4.964 |
| C-N | C=Cc1cccc([NH])c1 + O=[C]c1cn[nH]n1 | 3.825 |
| C-C | C=Cc1cccc(N[C]=O)c1 + [c]1cn[nH]n1 | 4.777 |
| C-H | [CH]=Cc1cccc(NC(=O)c2cn[nH]n2)c1 + [H] (hydrogen atom) | 4.817 |
| C-H | C=[C]c1cccc(NC(=O)c2cn[nH]n2)c1 + [H] (hydrogen atom) | 4.509 |
| C-H | C=Cc1[c]ccc(NC(=O)c2cn[nH]n2)c1 + [H] (hydrogen atom) | 4.908 |
| C-H | C=Cc1c[c]cc(NC(=O)c2cn[nH]n2)c1 + [H] (hydrogen atom) | 4.898 |
| C-H | C=Cc1cc[c]c(NC(=O)c2cn[nH]n2)c1 + [H] (hydrogen atom) | 4.925 |
| N-H | C=Cc1cccc([N]C(=O)c2cn[nH]n2)c1 + [H] (hydrogen atom) | 4.456 |
| C-H | C=Cc1cccc(NC(=O)c2[c]n[nH]n2)c1 + [H] (hydrogen atom) | 5.272 |
| N-H | C=Cc1cccc(NC(=O)C2=N[N]N=C2)c1 + [H] (hydrogen atom) | 4.809 |
| C-H | C=Cc1[c]c(NC(=O)c2cn[nH]n2)ccc1 + [H] (hydrogen atom) | 4.890 |

C=Cc1cccc([Si](C)(CBr)CC=NO)c1NN

| bond | radicals formed | bond dissociation enthalpy (eV) |
| --- | --- | --- |
| C-C | [CH]=C (vinyl radical) + C[Si](CBr)(CC=NO)c1ccc[c]c1NN | 4.869 |
| C-Si | C=Cc1ccc[c]c1NN + C[Si](CBr)CC=NO | 4.392 |
| C-Si | C=Cc1cccc([Si](CBr)CC=NO)c1NN + [CH3] (methyl radical) | 3.990 |
| C-Si | C=Cc1cccc([Si](C)CC=NO)c1NN + [CH2]Br | 3.872 |
| C-Br | [CH2][Si](C)(CC=NO)c1cccc(C=C)c1NN + [Br] (bromine atom) | 3.006 |
| C-Si | C=Cc1cccc([Si](C)CBr)c1NN + [CH2]C=NO | 3.339 |
| C-C | [CH2][Si](C)(CBr)c1cccc(C=C)c1NN + [CH]=NO | 4.218 |
| N-O | C=Cc1cccc([Si](C)(CBr)CC=[N])c1NN + [OH] (hydroxyl radical) | 2.716 |
| C-N | C=Cc1[c]c([Si](C)(CBr)CC=NO)ccc1 + [NH]N | 3.476 |
| N-N | C=Cc1cccc([Si](C)(CBr)CC=NO)c1[NH] + [NH2] (amino radical) | 2.144 |
| C-H | [CH]=Cc1cccc([Si](C)(CBr)CC=NO)c1NN + [H] (hydrogen atom) | 4.864 |
| C-H | C=[C]c1cccc([Si](C)(CBr)CC=NO)c1NN + [H] (hydrogen atom) | 4.366 |
| C-H | C=Cc1[c]ccc([Si](C)(CBr)CC=NO)c1NN + [H] (hydrogen atom) | 4.845 |
| C-H | C=Cc1c[c]cc([Si](C)(CBr)CC=NO)c1NN + [H] (hydrogen atom) | 4.882 |
| C-H | C=Cc1cc[c]c([Si](C)(CBr)CC=NO)c1NN + [H] (hydrogen atom) | 4.837 |
| C-H | [CH2][Si](CBr)(CC=NO)c1cccc(C=C)c1NN + [H] (hydrogen atom) | 4.415 |
| C-H | C=Cc1cccc([Si](C)([CH]Br)CC=NO)c1NN + [H] (hydrogen atom) | 4.165 |
| C-H | C=Cc1cccc([Si](C)([CH]C=NO)CBr)c1NN + [H] (hydrogen atom) | 3.842 |
| C-H | C=Cc1cccc([Si](C)(CBr)C[C]=NO)c1NN + [H] (hydrogen atom) | 4.559 |
| O-H | C=Cc1cccc([Si](C)(CBr)CC=N[O])c1NN + [H] (hydrogen atom) | 3.680 |
| N-H | C=Cc1cccc([Si](C)(CBr)CC=NO)c1[N]N + [H] (hydrogen atom) | 3.238 |
| N-H | C=Cc1cccc([Si](C)(CBr)CC=NO)c1N[NH] + [H] (hydrogen atom) | 3.494 |